**Geometry and vibrations (calculated, gas phase, Å, at the energy minimum)**

**CO[C@H]1CC[C@](C(C)=O)(S(C)(=O)=O)[C@](F)(NC(F)(F)F)CN1, C11H18F4N2O4S**

40
CO[C@H]1CC[C@](C(C)=O)(S(C)(=O)=O)[C@](F)(NC(F)(F)F)CN1
N -0.361 0.762 -1.685
H 1.064 1.822 -4.522
C 1.874 0.071 -1.098
F -0.977 1.200 1.856
H 2.255 0.876 -0.480
H -1.342 -2.822 -0.014
C 0.403 -0.554 1.002
C -3.178 0.285 0.037
H 0.280 -3.602 0.053
H 1.603 3.389 -3.883
O 1.588 1.905 -2.518
H -1.032 1.064 -2.369
C 0.985 0.362 3.458
H 0.892 1.442 3.568
F -3.135 0.566 -1.269
S -0.082 -2.111 1.860
H 1.946 -1.696 0.106
C -0.582 -3.270 0.620
H 2.744 -0.371 -1.580
H 0.368 1.970 -0.114
H 0.503 -1.559 -0.904
O 2.540 0.289 1.686
O 1.115 -2.608 2.472
C 1.183 -1.007 -0.255
C 0.981 0.667 -2.172
H -2.235 -0.896 1.320
H -0.018 2.795 -3.498
H 0.042 -0.095 3.733
C -0.807 0.399 0.719
O -1.239 -1.861 2.683
F -3.473 1.440 0.652
N -2.008 -0.351 0.493
H -0.998 -4.092 1.200
C 1.022 2.499 -3.663
H 1.784 0.013 4.106
C -0.518 1.402 -0.402
C 1.408 0.076 2.041
H 0.950 0.037 -3.068
H -1.344 2.110 -0.410
F -4.201 -0.544 0.240

Harmonic vibrations (cm^-1): 36, 51, 67, 80, 82, 86, 116, 124, 143, 158, 182, 190, 199, 215, 227, 230, 236, 257, 264, 284, 292, 316, 332, 338, 358, 370, 385, 443, 454, 478, 490, 514, 516, 536, 557, 562, 570, 605, 618, 640, 649, 666, 740, 753, 787, 815, 862, 884, 910, 953, 970, 978, 982, 990, 999, 1007, 1032, 1057, 1091, 1113, 1117, 1141, 1152, 1162, 1179, 1183, 1198, 1213, 1214, 1222, 1267, 1293, 1305, 1331, 1334, 1349, 1359, 1362, 1383, 1395, 1403, 1406, 1424, 1456, 1472, 1478, 1485, 1486, 1489, 1492, 1502, 1510, 1520, 1524, 1574, 1773, 2996, 3006, 3054, 3061, 3065, 3065, 3066, 3088, 3118, 3126, 3143, 3145, 3160, 3167, 3188, 3195, 3471, 3626
Zero-point energy: 195.5 kcal/mol
Entropy at 298.15 K (vibrations below 60 cm^-1 counted as 60): 641.1 J/(mol K)
Rotational constants (GHz): 0.306, 0.264, 0.184

**CO[C@H]1CC[C@@](C(C)=O)(S(C)(=O)=O)[C@](F)(NC(F)(F)F)CN1, C11H18F4N2O4S**

40
CO[C@H]1CC[C@@](C(C)=O)(S(C)(=O)=O)[C@](F)(NC(F)(F)F)CN1
C 0.522 -0.063 -4.579
C -0.067 1.008 -1.852
O 1.324 -1.131 1.831
H -1.276 0.292 3.750
H 1.566 0.258 -4.654
H -0.435 -2.461 -0.148
H 2.816 0.572 -0.323
O -1.587 2.293 1.921
N 0.775 -1.135 -1.152
C -0.341 0.831 3.672
H 1.287 -1.966 -1.412
C -1.019 -0.479 0.472
C 1.388 -0.145 1.115
H 2.787 1.447 1.208
C 2.713 0.460 0.753
C 0.186 1.568 -0.451
F -2.576 -2.681 2.786
H -0.552 2.353 -0.290
H -0.122 0.818 -4.618
C 0.080 0.575 0.736
S -0.298 1.717 2.144
H -0.648 -1.629 2.101
C 0.786 -0.191 -2.227
H 3.496 -0.187 1.134
H 1.160 2.049 -0.402
H -1.310 -1.554 -1.377
H -1.111 0.723 -1.965
N -1.430 -1.117 1.709
F -2.139 0.166 -0.002
H 0.517 0.172 3.748
C -2.609 -1.878 1.720
O 0.862 2.567 2.199
H -0.274 1.627 4.412
F -3.697 -1.124 1.804
C -0.531 -1.485 -0.615
H 0.288 -0.707 -5.420
F -2.783 -2.666 0.638
H 1.828 0.111 -2.400
O 0.310 -0.823 -3.407
H 0.115 1.816 -2.561

Harmonic vibrations (cm^-1): 40, 47, 53, 72, 85, 95, 116, 136, 146, 162, 166, 181, 200, 207, 212, 225, 229, 251, 264, 288, 308, 325, 342, 345, 358, 361, 373, 411, 458, 474, 485, 498, 534, 542, 553, 567, 574, 604, 613, 626, 671, 731, 740, 768, 792, 846, 873, 895, 903, 925, 974, 980, 986, 992, 1007, 1020, 1047, 1059, 1103, 1111, 1119, 1131, 1158, 1168, 1180, 1184, 1208, 1215, 1237, 1240, 1254, 1277, 1302, 1314, 1349, 1351, 1367, 1370, 1375, 1391, 1396, 1416, 1437, 1452, 1473, 1475, 1479, 1485, 1487, 1496, 1502, 1505, 1507, 1520, 1521, 1722, 2976, 3002, 3058, 3058, 3066, 3070, 3073, 3078, 3119, 3136, 3143, 3143, 3144, 3168, 3171, 3216, 3526, 3562
Zero-point energy: 195.5 kcal/mol
Entropy at 298.15 K (vibrations below 60 cm^-1 counted as 60): 641.9 J/(mol K)
Rotational constants (GHz): 0.331, 0.251, 0.185

**CO[C@H]1CC[C@H](C(C)=O)[C@H]1NCc1cc[nH]c1, C13H20N2O2**

37
CO[C@H]1CC[C@H](C(C)=O)[C@H]1NCc1cc[nH]c1
H 1.260 3.698 0.938
H -0.959 -5.222 -2.331
H -1.146 3.314 2.164
H 2.109 1.222 0.487
H -2.192 -1.104 1.571
H -3.058 -0.783 3.117
C -2.756 -0.376 2.157
O 0.806 1.832 -0.986
H 1.796 3.651 -1.198
C 0.615 -2.555 -1.147
H 0.408 0.146 1.802
H -1.092 3.437 0.401
C 1.080 1.583 0.383
H -1.896 1.278 0.260
C -0.360 -4.368 -2.069
C -1.924 0.862 2.354
H 0.943 -4.390 -3.730
C 0.938 -1.433 -0.218
H 1.812 -0.892 -0.605
H -3.640 -0.118 1.571
C -0.754 2.858 1.258
N -0.222 -0.564 -0.029
H 2.776 2.201 -1.501
C -1.232 1.404 1.118
H -1.130 -3.571 -0.185
C -0.422 -3.520 -0.993
H 2.101 -2.368 -2.797
C 1.266 -2.851 -2.320
O -1.773 1.372 3.444
C 0.776 2.781 1.269
H 1.136 2.564 2.277
H 1.524 2.692 -2.663
C 0.043 0.551 0.851
N 0.670 -3.954 -2.871
H 1.213 -1.823 0.766
C 1.779 2.639 -1.609
H -0.494 -0.196 -0.935

Harmonic vibrations (cm^-1): 19, 28, 35, 56, 61, 70, 87, 133, 160, 170, 192, 215, 237, 279, 286, 308, 340, 372, 409, 453, 465, 545, 589, 618, 638, 643, 662, 691, 709, 748, 781, 798, 850, 852, 864, 904, 908, 922, 941, 972, 984, 999, 1018, 1037, 1052, 1077, 1086, 1095, 1110, 1125, 1147, 1157, 1169, 1185, 1188, 1203, 1217, 1224, 1250, 1268, 1296, 1303, 1307, 1333, 1337, 1350, 1361, 1374, 1388, 1401, 1409, 1431, 1476, 1477, 1477, 1480, 1486, 1494, 1503, 1510, 1511, 1518, 1529, 1620, 1764, 2970, 3000, 3007, 3020, 3036, 3036, 3053, 3062, 3063, 3077, 3107, 3109, 3133, 3136, 3159, 3250, 3260, 3274, 3502, 3697
Zero-point energy: 201.1 kcal/mol
Entropy at 298.15 K (vibrations below 60 cm^-1 counted as 60): 566.7 J/(mol K)
Rotational constants (GHz): 0.678, 0.276, 0.207

**CO[C@H]1CC[C@H](C(C)=O)[C@@H]1NCc1cc[nH]c1, C13H20N2O2**

37
CO[C@H]1CC[C@H](C(C)=O)[C@@H]1NCc1cc[nH]c1
C -0.520 1.313 1.698
C -0.032 -2.902 1.317
H -0.204 1.769 2.637
H -3.371 -2.189 -1.454
O 3.013 -0.169 0.247
C -0.139 -0.681 0.352
C -2.882 -1.670 -0.634
H 2.316 -0.659 -2.714
H 1.230 0.608 -2.155
H -1.307 4.066 -1.911
C 0.837 2.897 0.127
H 2.991 0.857 -2.056
N 0.249 0.080 1.533
H 1.161 4.313 -1.566
H -3.572 -1.606 0.213
H 1.858 -3.372 0.285
H -0.366 -3.881 0.981
C 2.187 -0.477 -0.591
N -0.808 3.583 -1.190
C 2.192 0.128 -1.968
H -2.634 -0.655 -0.957
H 1.237 0.300 1.504
O -1.736 -2.416 -0.293
C -0.376 2.291 0.569
H 0.685 -1.865 -1.204
C 0.536 3.688 -0.954
H -1.731 -1.527 1.569
C 1.056 -1.425 -0.276
H -0.638 -0.046 -0.388
C -1.023 -1.852 0.799
H 1.819 2.759 0.550
H 2.003 -2.129 1.520
C -1.369 2.734 -0.271
H -1.574 1.050 1.815
H -2.423 2.516 -0.282
C 1.351 -2.526 0.744
H -0.015 -2.904 2.404

Harmonic vibrations (cm^-1): 12, 32, 42, 57, 67, 82, 111, 117, 132, 152, 168, 220, 240, 272, 286, 329, 357, 407, 432, 465, 475, 507, 567, 606, 632, 640, 659, 699, 711, 756, 782, 794, 829, 865, 871, 903, 905, 935, 946, 964, 971, 986, 1001, 1028, 1039, 1079, 1088, 1091, 1108, 1113, 1146, 1154, 1158, 1184, 1187, 1200, 1224, 1240, 1262, 1270, 1292, 1298, 1303, 1326, 1334, 1335, 1368, 1370, 1385, 1394, 1416, 1429, 1466, 1475, 1478, 1480, 1482, 1487, 1501, 1511, 1518, 1523, 1525, 1609, 1755, 2993, 3014, 3019, 3034, 3036, 3050, 3064, 3071, 3082, 3083, 3106, 3117, 3133, 3137, 3160, 3236, 3254, 3271, 3517, 3693
Zero-point energy: 201.1 kcal/mol
Entropy at 298.15 K (vibrations below 60 cm^-1 counted as 60): 563.5 J/(mol K)
Rotational constants (GHz): 0.631, 0.374, 0.297

**CO[C@H]1CC[C@@H](C(C)=O)[C@@H]1NCc1cc[nH]c1, C13H20N2O2**

37
CO[C@H]1CC[C@@H](C(C)=O)[C@@H]1NCc1cc[nH]c1
C -1.963 0.819 1.348
H 1.570 -1.342 -2.556
C 0.301 2.890 -0.669
C -0.007 1.485 -1.111
H 2.305 0.864 -1.879
C 1.168 -1.962 -0.552
C -2.619 1.892 0.795
H 3.052 -1.738 -1.671
H 2.357 -4.087 -1.668
H -3.226 1.957 -0.092
C 1.592 -4.244 -0.904
H -1.227 3.372 3.335
H 2.080 -4.316 0.073
H 1.707 -2.060 0.402
H 1.070 -5.174 -1.112
H -0.662 0.719 3.163
H -0.586 -1.021 -1.281
H -0.014 3.009 0.369
N -0.726 -1.253 0.826
O -0.756 1.247 -2.035
C 0.742 0.395 -0.371
H 1.379 3.059 -0.702
H -2.650 -1.174 1.567
C -1.544 2.645 2.609
C -1.278 1.302 2.500
C 0.038 -0.965 -0.378
C -2.034 -0.599 0.873
H 0.898 0.716 0.658
N -2.367 2.993 1.570
H -0.879 -2.255 0.834
H -2.709 3.917 1.387
C 2.064 -1.289 -1.584
H -0.207 3.608 -1.306
H -2.538 -0.620 -0.103
C 2.119 0.154 -1.074
H 2.923 0.269 -0.348
O 0.629 -3.214 -0.912

Harmonic vibrations (cm^-1): 22, 49, 70, 78, 82, 102, 110, 131, 155, 188, 193, 231, 241, 252, 276, 306, 337, 411, 452, 470, 516, 524, 562, 568, 610, 622, 640, 644, 697, 716, 770, 791, 851, 869, 902, 906, 918, 946, 958, 965, 980, 1015, 1019, 1031, 1052, 1075, 1084, 1097, 1123, 1150, 1157, 1161, 1178, 1185, 1192, 1199, 1226, 1237, 1258, 1263, 1297, 1300, 1312, 1320, 1333, 1338, 1372, 1382, 1395, 1414, 1426, 1442, 1472, 1475, 1482, 1483, 1492, 1495, 1501, 1507, 1511, 1518, 1528, 1615, 1766, 2962, 2970, 2982, 3000, 3034, 3052, 3056, 3057, 3061, 3082, 3100, 3106, 3116, 3139, 3156, 3250, 3262, 3272, 3509, 3694
Zero-point energy: 201.4 kcal/mol
Entropy at 298.15 K (vibrations below 60 cm^-1 counted as 60): 552.8 J/(mol K)
Rotational constants (GHz): 0.855, 0.313, 0.264

**CO[C@H]1CC[C@H](C(C)=O)S[C@@H]1OC(=O)[C@H]1CCC[C@H]1C(F)(F)F, C15H21F3O4S**

44
CO[C@H]1CC[C@H](C(C)=O)S[C@@H]1OC(=O)[C@H]1CCC[C@H]1C(F)(F)F
H -0.230 3.543 1.679
H 2.307 -3.982 -0.540
C -1.089 0.352 -2.597
H -2.796 -0.797 -3.180
C 0.640 2.986 2.009
H 0.955 3.357 2.987
O 0.200 -0.412 -0.739
C 1.083 -0.793 2.874
H -2.331 -1.161 -0.235
C 1.458 0.561 2.285
C 0.275 0.077 -2.000
H 2.111 -1.115 -0.983
C -2.527 0.950 -0.706
H -2.649 1.788 -2.692
S 2.348 0.446 0.693
H 2.202 1.045 2.924
F -0.604 3.270 -2.898
O 1.310 0.213 -2.598
H -1.861 1.061 0.145
O -0.858 1.148 2.224
H 0.482 -0.614 3.766
H -3.819 -0.781 -1.081
H -0.897 0.535 -3.651
C 2.976 -3.384 0.086
C -2.759 -0.543 -1.021
F -1.851 3.737 -1.202
C 0.304 -1.697 1.925
H 3.699 -4.039 0.563
H -3.448 1.478 -0.472
C -2.065 -0.815 -2.371
F -0.043 2.599 -0.930
H -1.567 -1.782 -2.405
C 1.103 -2.066 0.691
H 1.998 -1.299 3.178
H -0.622 -1.211 1.621
C 0.291 1.529 2.156
H 0.048 -2.621 2.443
O 2.260 -2.743 1.121
H 3.514 -2.673 -0.544
H 0.504 -2.728 0.051
H 1.464 3.127 1.313
C -1.087 2.781 -1.749
C 1.444 -0.845 -0.167
C -1.875 1.519 -1.971

Harmonic vibrations (cm^-1): 13, 39, 46, 50, 60, 78, 82, 94, 101, 114, 122, 145, 148, 151, 179, 202, 218, 232, 245, 246, 274, 302, 323, 331, 372, 392, 406, 423, 470, 498, 503, 516, 545, 575, 606, 619, 634, 663, 707, 715, 728, 756, 788, 802, 818, 853, 862, 885, 910, 928, 938, 965, 972, 974, 991, 998, 1016, 1038, 1048, 1070, 1082, 1096, 1132, 1139, 1142, 1163, 1165, 1175, 1183, 1200, 1204, 1212, 1233, 1242, 1246, 1275, 1286, 1298, 1309, 1315, 1318, 1329, 1344, 1346, 1349, 1360, 1373, 1382, 1392, 1397, 1402, 1406, 1432, 1471, 1477, 1482, 1487, 1488, 1492, 1502, 1504, 1520, 1523, 1764, 1794, 2976, 3003, 3039, 3043, 3055, 3056, 3059, 3066, 3067, 3075, 3092, 3104, 3106, 3112, 3114, 3122, 3124, 3125, 3142, 3150, 3169
Zero-point energy: 223.0 kcal/mol
Entropy at 298.15 K (vibrations below 60 cm^-1 counted as 60): 672.1 J/(mol K)
Rotational constants (GHz): 0.365, 0.204, 0.175